# Reaction enthalpies from bond strengths, calculated (gas phase, 298.15 K, bond dissociation enthalpies in kJ/mol, machine-learned potential, ±2 kJ/mol)

CC(=O)Nc1ccccn1 + BrBr -> Br + CC(=O)Nc1cccc(Br)n1; broken H-C in CC(=O)Nc1ccccn1 452, Br-Br in BrBr 192; formed H-Br in Br 365, C-Br in CC(=O)Nc1cccc(Br)n1 327; ΔH 644 - 692 = -48 kJ/mol

CCc1cc(C=O)cnc1N(C)C + S -> O=CS + CCc1cccnc1N(C)C; broken C-C in CCc1cc(C=O)cnc1N(C)C 422, S-H in S 380; formed C-S in O=CS 309, C-H in CCc1cccnc1N(C)C 476; ΔH 802 - 785 = 17 kJ/mol

C#CCC(O)Cl + Cl -> OC(Cl)Cl + C#CC; broken C-C in C#CCC(O)Cl 322, Cl-H in Cl 431; formed C-Cl in OC(Cl)Cl 331, C-H in C#CC 383; ΔH 753 - 714 = 39 kJ/mol